## Conformers (computed, isolated molecules, atoms numbered as in the SMILES, hydrogens last, from a machine-learned potential, ±0.1 kcal/mol)

### CC(=O)[C@H]1CNCCC[C@H](OC(=O)c2nnn[nH]2)[C@@H]1N

{"conformer": "1", "shape": "C1-C2-C4-C5 -32°; C9-C10-O11-C12 112°; C10-O11-C12-O13 -12°; O11-C12-C14-N15 163°; C10-C19-N20-H37 64°; hydrogen bond N18-H···O3 1.93 Å", "delta_e_kcal_per_mol": 0.00}
{"conformer": "2", "shape": "C1-C2-C4-C5 116°; C9-C10-O11-C12 142°; C10-O11-C12-O13 -15°; O11-C12-C14-N15 -8°; C10-C19-N20-H37 173°; hydrogen bond N20-H···O3 2.25 Å", "delta_e_kcal_per_mol": 0.30}
{"conformer": "3", "shape": "C1-C2-C4-C5 -55°; C9-C10-O11-C12 85°; C10-O11-C12-O13 -2°; O11-C12-C14-N15 1°; C10-C19-N20-H37 162°", "delta_e_kcal_per_mol": 2.12}
{"conformer": "4", "shape": "C1-C2-C4-C5 -68°; C9-C10-O11-C12 84°; C10-O11-C12-O13 0°; O11-C12-C14-N15 180°; C10-C19-N20-H37 -62°", "delta_e_kcal_per_mol": 3.10}
{"conformer": "5", "shape": "C1-C2-C4-C5 45°; C9-C10-O11-C12 83°; C10-O11-C12-O13 -4°; O11-C12-C14-N15 171°; C10-C19-N20-H37 168°", "delta_e_kcal_per_mol": 3.41}

### CC(=O)[C@H]1CNCCC[C@@H](OC(=O)c2nnn[nH]2)[C@H]1N

{"conformer": "1", "shape": "C1-C2-C4-C5 175°; C9-C10-O11-C12 -152°; C10-O11-C12-O13 1°; O11-C12-C14-N15 1°; C10-C19-N20-H37 -54°; hydrogen bond N20-H···N6 2.26 Å", "delta_e_kcal_per_mol": 0.00}
{"conformer": "2", "shape": "C1-C2-C4-C5 174°; C9-C10-O11-C12 -83°; C10-O11-C12-O13 -1°; O11-C12-C14-N15 -1°; C10-C19-N20-H37 -55°; hydrogen bond N20-H···N6 2.29 Å", "delta_e_kcal_per_mol": 0.13}
{"conformer": "3", "shape": "C1-C2-C4-C5 78°; C9-C10-O11-C12 -150°; C10-O11-C12-O13 2°; O11-C12-C14-N15 1°; C10-C19-N20-H37 -53°; hydrogen bond N20-H···O3 2.22 Å", "delta_e_kcal_per_mol": 1.95}
{"conformer": "4", "shape": "C1-C2-C4-C5 147°; C9-C10-O11-C12 -157°; C10-O11-C12-O13 -2°; O11-C12-C14-N15 -2°; C10-C19-N20-H37 -163°", "delta_e_kcal_per_mol": 2.25}
{"conformer": "5", "shape": "C1-C2-C4-C5 180°; C9-C10-O11-C12 -145°; C10-O11-C12-O13 1°; O11-C12-C14-N15 1°; C10-C19-N20-H37 79°; hydrogen bond N20-H···N6 2.10 Å", "delta_e_kcal_per_mol": 2.33}